Computed bond strengths of C=CN1CCC(C#N)CC1=O (gas phase, 298.15 K, ±2 kJ/mol)

| bond | radicals formed | bond dissociation enthalpy (kJ/mol) |
| --- | --- | --- |
| C-H | C=CN1CC[C](C#N)CC1=O + [H] | 379.4 |
| C-H | C=CN1[CH]CC(C#N)CC1=O + [H] | 389.0 |
| C-H | C=CN1CCC(C#N)[CH]C1=O + [H] | 398.4 |
| C-H | C=CN1C[CH]C(C#N)CC1=O + [H] | 421.2 |
| C-N | [CH]=C + N#CC1CC[N]C(=O)C1 | 453.8 |
| C-H | [CH]=CN1CCC(C#N)CC1=O + [H] | 468.6 |
| C-H | C=[C]N1CCC(C#N)CC1=O + [H] | 470.2 |
| C-C | C=CN1CC[CH]CC1=O + [C]#N | 494.4 |